Bonds broken and formed (computed, gas phase, 298.15 K, bond dissociation enthalpies in kJ/mol, ±2 kJ/mol)

CC(=O)Nc1ccc(N)[nH]1 + Cl → CC(=O)Nc1[nH]c(N)cc1Cl + [H][H]
Broken: C-H in CC(=O)Nc1ccc(N)[nH]1 499.9, Cl-H in Cl 431.1
Formed: C-Cl in CC(=O)Nc1[nH]c(N)cc1Cl 431.4, H-H in [H][H] 435.4
ΔH = 931.0 - 866.8 = 64.2 kJ/mol

CC(C)COC(=O)CC(=O)O + O → CC(C)COC(=O)CC(=O)OO + [H][H]
Broken: O-H in CC(C)COC(=O)CC(=O)O 463.3, O-H in O 496.4
Formed: O-O in CC(C)COC(=O)CC(=O)OO 193.0, H-H in [H][H] 435.4
ΔH = 959.7 - 628.4 = 331.3 kJ/mol